Isomers, computed (gas phase, 298.15 K):

C9H13FNP (±2 kJ/mol)

isomer                   relative enthalpy (kJ/mol)
CP(C)C[C@@H](F)c1ccncc1  0
CN(C)[P@@H]Cc1ccc(F)cc1  34
CN(C)C[P@@H]c1ccc(F)cc1  82

C12H14O3 (±1 kJ/mol)

isomer                              relative enthalpy (kJ/mol)
COC(=O)[C@@H]1CO[C@H](c2ccccc2)C1   0
COC(=O)[C@@H]1CO[C@@H](c2ccccc2)C1  2

C11H18N10O2 (±1.4 kJ/mol)

isomer                                          relative enthalpy (kJ/mol)
C[C@@H](N)c1nc(CCc2nnon2)nnc1C[C@H](NN)C(N)=O   0
C[C@@H](N)c1nc(CCc2nnon2)nnc1C[C@@H](NN)C(N)=O  6

C9H19N5S2Si (±1.1 kJ/mol)

isomer                                       relative enthalpy (kJ/mol)
C[Si](C)(C)[C@@H](Sc1nn[nH]n1)[C@H]1NCCCS1   0
C[Si](C)(C)[C@@H](Sc1nn[nH]n1)[C@@H]1NCCCS1  10

C9H12O4S (±3 kJ/mol)

isomer                            relative enthalpy (kJ/mol)
CS(=O)(=O)CC(O)(O)c1ccccc1        0
C[C@@H](Oc1ccccc1)OS(C)(=O)=O     37
COS(=O)(=O)OCc1ccc(C)cc1          39
C=C[C@@H](OC(C)=O)S/C=C/CC(=O)O   45
COC(CC(=O)O)(OC)c1cccs1           47
CS(=O)(=O)c1cccc(OCCO)c1          91
CS(=O)(=O)COc1cccc(CO)c1          109
CS(=O)(=O)COCOc1ccccc1            115
CS(=O)(=O)[C@@H](CC=O)Cc1ccco1    118
COc1cccc(OCS(C)(=O)=O)c1          131
C[S@@](=O)[C@H](O)CC(=O)Cc1ccco1  147
COc1cccc(OC)c1S(C)(=O)=O          163

C7H10O5 (±0.9 kJ/mol)

isomer                            relative enthalpy (kJ/mol)
CC(=O)O[C@@H]1CO[C@@H](C(=O)O)C1  0
CC(=O)O[C@@H]1CO[C@H](C(=O)O)C1   2

C9H16N3O4PS (±1.2 kJ/mol)

isomer                                                         relative enthalpy (kJ/mol)
C[P@@](C[N+](=O)[O-])[C@@H]1NC[C@@H](C(=O)O)[C@H]2SCN[C@H]21   0
C[P@@](C[N+](=O)[O-])[C@@H]1NC[C@H](C(=O)O)[C@H]2SCN[C@H]21    2
C[P@@](C[N+](=O)[O-])[C@H]1NC[C@@H](C(=O)O)[C@@H]2SCN[C@@H]21  5
C[P@@](C[N+](=O)[O-])[C@@H]1NC[C@H](C(=O)O)[C@@H]2SCN[C@@H]21  6

C7H9ClN2 (±1.9 kJ/mol)

isomer                     relative enthalpy (kJ/mol)
CCc1c(C)ncnc1Cl            0
CC(C)c1nccc(Cl)n1          4
Cc1nc2c([nH]1)CC[C@@H]2Cl  14
CC(C)c1ncc(Cl)cn1          20
CC(C)c1ccc(Cl)nn1          109